Conformers, computed (gas phase, atoms numbered as in the SMILES, hydrogens last, ±0.4 kJ/mol)

**CC(=O)N[C@@H]1C[C@@H](S)C(=O)O1**

{"conformer": "1", "shape": "C1-C2-N4-C5 171°; C2-N4-C5-C6 55°; C6-C7-S8-H20 167°", "relative_energy_kj_per_mol": 0.0}
{"conformer": "2", "shape": "C1-C2-N4-C5 14°; C2-N4-C5-C6 -167°; C6-C7-S8-H20 162°", "relative_energy_kj_per_mol": 4.9}
{"conformer": "3", "shape": "C1-C2-N4-C5 168°; C2-N4-C5-C6 59°; C6-C7-S8-H20 163°", "relative_energy_kj_per_mol": 5.1}
{"conformer": "4", "shape": "C1-C2-N4-C5 -171°; C2-N4-C5-C6 -77°; C6-C7-S8-H20 158°", "relative_energy_kj_per_mol": 5.2}
{"conformer": "5", "shape": "C1-C2-N4-C5 171°; C2-N4-C5-C6 52°; C6-C7-S8-H20 -64°", "relative_energy_kj_per_mol": 7.5}

**CC(=O)N[C@@H]1C[C@H](S)C(=O)O1**

{"conformer": "1", "shape": "C1-C2-N4-C5 -174°; C2-N4-C5-C6 -149°; C6-C7-S8-H20 -159°", "relative_energy_kj_per_mol": 0.0}
{"conformer": "2", "shape": "C1-C2-N4-C5 -174°; C2-N4-C5-C6 -149°; C6-C7-S8-H20 -152°", "relative_energy_kj_per_mol": 5.0}
{"conformer": "3", "shape": "C1-C2-N4-C5 171°; C2-N4-C5-C6 58°; C6-C7-S8-H20 -61°", "relative_energy_kj_per_mol": 8.1}
{"conformer": "4", "shape": "C1-C2-N4-C5 16°; C2-N4-C5-C6 -169°; C6-C7-S8-H20 -158°", "relative_energy_kj_per_mol": 8.4}
{"conformer": "5", "shape": "C1-C2-N4-C5 14°; C2-N4-C5-C6 -168°; C6-C7-S8-H20 -153°", "relative_energy_kj_per_mol": 10.8}

**c1ccc(CO[C@@H]2CCC[C@H]3CCCN[C@@H]32)cc1**

{"conformer": "1", "shape": "C3-C4-C5-O6 3°; C4-C5-O6-C7 -179°; C5-O6-C7-C8 -81°; O6 on C7 axial; C12 on C11 equatorial; N15 on C16 equatorial; C10 on C11 equatorial; C7 on C16 equatorial", "relative_energy_kj_per_mol": 0.0}
{"conformer": "2", "shape": "C3-C4-C5-O6 -137°; C4-C5-O6-C7 61°; C5-O6-C7-C8 -159°; O6 on C7 axial; C12 on C11 equatorial; N15 on C16 equatorial; C10 on C11 equatorial; C7 on C16 equatorial", "relative_energy_kj_per_mol": 3.8}
{"conformer": "3", "shape": "C3-C4-C5-O6 -142°; C4-C5-O6-C7 66°; C5-O6-C7-C8 -150°; O6 on C7 axial; C12 on C11 equatorial; N15 on C16 equatorial; C10 on C11 equatorial; C7 on C16 equatorial", "relative_energy_kj_per_mol": 4.3}
{"conformer": "4", "shape": "C3-C4-C5-O6 155°; C4-C5-O6-C7 163°; C5-O6-C7-C8 -156°; O6 on C7 axial; C12 on C11 equatorial; N15 on C16 equatorial; C10 on C11 equatorial; C7 on C16 equatorial", "relative_energy_kj_per_mol": 7.1}
{"conformer": "5", "shape": "C3-C4-C5-O6 -134°; C4-C5-O6-C7 98°; C5-O6-C7-C8 -72°; O6 on C7 axial; C12 on C11 equatorial; N15 on C16 equatorial; C10 on C11 equatorial; C7 on C16 equatorial", "relative_energy_kj_per_mol": 12.5}

**CN(C)/N=C/C=C/c1ccco1**

{"conformer": "1", "shape": "C1-N2-N4-C5 -18°; N4-C5-C6-C7 179°; C6-C7-C8-C9 180°", "relative_energy_kj_per_mol": 0.0}
{"conformer": "2", "shape": "C1-N2-N4-C5 18°; N4-C5-C6-C7 -179°; C6-C7-C8-C9 1°", "relative_energy_kj_per_mol": 4.0}
{"conformer": "3", "shape": "C1-N2-N4-C5 153°; N4-C5-C6-C7 -7°; C6-C7-C8-C9 180°", "relative_energy_kj_per_mol": 10.0}
{"conformer": "4", "shape": "C1-N2-N4-C5 17°; N4-C5-C6-C7 -8°; C6-C7-C8-C9 -2°", "relative_energy_kj_per_mol": 16.3}